# (AgBr)15 clusters by shape (±0.4 kcal/mol), computed

shape                         neighbours per atom  length × width × height (Å)  energy above the lowest of the shapes tried (kcal/mol)
stack of 5 rings of 6 atoms   3.6                  11.3 × 5.9 × 5.2             0.0
stack of 3 rings of 10 atoms  3.3                  8.6 × 8.2 × 6.2              34.9

Lowest (Å):
atom,x,y,z
Ag,1.760,-0.011,-0.006
Br,1.523,2.502,-0.170
Ag,-0.809,1.534,0.011
Br,-2.860,0.071,-0.218
Ag,-0.861,-1.463,-0.035
Br,1.429,-2.503,-0.250
Br,2.990,-0.065,2.706
Ag,0.965,1.576,2.642
Br,-1.426,2.608,2.704
Ag,-1.795,0.040,2.625
Br,-1.500,-2.540,2.676
Ag,0.885,-1.553,2.634
Ag,1.773,-0.037,5.410
Br,1.544,2.544,5.396
Ag,-0.849,1.542,5.398
Br,-2.968,0.043,5.384
Ag,-0.902,-1.518,5.403
Br,1.447,-2.606,5.432
Br,2.956,-0.041,8.131
Ag,0.907,1.538,8.176
Br,-1.452,2.596,8.095
Ag,-1.826,0.029,8.164
Br,-1.550,-2.548,8.108
Ag,0.869,-1.595,8.178
Ag,1.700,-0.022,10.825
Br,1.450,2.484,11.038
Ag,-0.871,1.516,10.823
Br,-2.922,0.053,11.002
Ag,-0.920,-1.481,10.804
Br,1.375,-2.523,11.017

# (AlN)2 clusters by shape (machine-learned potential, ±0.4 kcal/mol)

shape,neighbours per atom,length × width × height (Å),energy above the lowest (kcal/mol)
flat ring,2.0,2.3 × 1.8 × 0.1,38.8
flat sheet,2.5,3.6 × 1.2 × 0.0,0.0
chain,1.5,5.1 × 0.8 × 0.0,53.5

Lowest (Å):
N (-1.54, -1.64, 2.14); Al (-0.15, -2.96, 2.66); N (-1.39, -1.60, 3.41); Al (-2.78, -0.28, 2.88)

# (LiCl)2 clusters by shape (from a machine-learned potential, ±0.017 eV)

| shape | neighbours per atom | length × width × height (Å) | energy above the lowest (eV) |
| --- | --- | --- | --- |
| flat ring | 2.0 | 2.9 × 2.1 × 0.0 | 0.00 |
| chain | 1.5 | 6.4 × 0.1 × 0.0 | 1.27 |

Lowest (Å):
Li -1.442 -2.296 -1.035
Li 0.699 -1.040 -0.395
Cl -0.626 -2.103 0.988
Cl -0.122 -1.227 -2.417

# (NaI)6 clusters by shape (machine-learned potential, ±0.4 kcal/mol)

shape,neighbours per atom,length × width × height (Å),energy above the lowest (kcal/mol)
six-sided drum,3.0,6.2 × 5.4 × 3.4,3.3
flat sheet,2.7,14.6 × 3.7 × 0.1,28.5
flat ring,2.0,11.4 × 10.3 × 0.1,48.1
block of 2 × 2 × 3 atoms,3.3,6.1 × 3.6 × 3.4,0.0

Lowest (Å):
12
Na6I6
I       0.793      3.382      2.393
I       0.620     -1.018      4.058
Na     -1.205      2.314      0.321
Na     -0.779      1.620      4.229
Na     -1.791     -0.741     -2.184
I       0.594     -0.199     -0.451
I      -3.156      1.056      2.497
Na     -1.356     -1.452      1.734
Na     -4.576      0.166      0.012
I      -3.187      1.894     -1.992
Na      2.023      0.679      2.039
I      -3.345     -2.530     -0.355